## Conformers (calculated, isolated molecules, atoms numbered as in the SMILES, hydrogens last, from a machine-learned potential, ±0.1 kcal/mol)

### C[C@]1(O[C@@H]2CCNCCCN2)CCCSC1

conformer	shape	energy above the lowest (kcal/mol)
1	C1-C2-O3-C4 67°; C2-O3-C4-C5 -133°; C1 on C2 axial; O3 on C2 equatorial	0.00
2	C1-C2-O3-C4 -169°; C2-O3-C4-C5 -139°; C1 on C2 axial; O3 on C2 equatorial	0.91
3	C1-C2-O3-C4 150°; C2-O3-C4-C5 -167°; C1 on C2 axial; O3 on C2 equatorial	1.22
4	C1-C2-O3-C4 62°; C2-O3-C4-C5 -132°	2.01
5	C1-C2-O3-C4 -53°; C2-O3-C4-C5 -135°	3.28

### C[C@]1(O[C@H]2CO[C@H](F)C2)C[C@@H](NN)CCCN1

conformer	shape	energy above the lowest (kcal/mol)
1	C1-C2-O3-C4 66°; C2-O3-C4-C5 89°; C10-C11-N12-N13 -166°; C11-N12-N13-H31 29°	0.00
2	C1-C2-O3-C4 67°; C2-O3-C4-C5 89°; C10-C11-N12-N13 -168°; C11-N12-N13-H31 -154°	0.38
3	C1-C2-O3-C4 62°; C2-O3-C4-C5 88°; C10-C11-N12-N13 -166°; C11-N12-N13-H31 28°	0.54
4	C1-C2-O3-C4 163°; C2-O3-C4-C5 156°; C10-C11-N12-N13 -168°; C11-N12-N13-H31 -154°	3.10
5	C1-C2-O3-C4 164°; C2-O3-C4-C5 156°; C10-C11-N12-N13 -61°; C11-N12-N13-H31 -149°	3.49

### C[C@]1(O[C@@H]2CO[C@@H](F)C2)C[C@H](NN)CCCN1

conformer	shape	energy above the lowest (kcal/mol)
1	C1-C2-O3-C4 58°; C2-O3-C4-C5 -96°; C10-C11-N12-N13 72°; C11-N12-N13-H31 80°	0.00
2	C1-C2-O3-C4 -177°; C2-O3-C4-C5 -151°; C10-C11-N12-N13 173°; C11-N12-N13-H31 -83°	0.27
3	C1-C2-O3-C4 57°; C2-O3-C4-C5 -97°; C10-C11-N12-N13 72°; C11-N12-N13-H31 -88°	0.90
4	C1-C2-O3-C4 -55°; C2-O3-C4-C5 -148°; C10-C11-N12-N13 173°; C11-N12-N13-H31 -85°	3.11
5	C1-C2-O3-C4 158°; C2-O3-C4-C5 -88°; C10-C11-N12-N13 67°; C11-N12-N13-H31 -157°	5.23

### CC1(O[C@H]2Cc3nccnc3S2)CC1

conformer	shape	energy above the lowest (kcal/mol)
1	C1-C2-O3-C4 -55°; C2-O3-C4-C5 177°	0.00
2	C1-C2-O3-C4 72°; C2-O3-C4-C5 153°	0.12
3	C1-C2-O3-C4 -74°; C2-O3-C4-C5 154°	0.31
4	C1-C2-O3-C4 74°; C2-O3-C4-C5 156°	1.23
5	C1-C2-O3-C4 54°; C2-O3-C4-C5 60°	2.22

### C[C@]1(OCBr)CSCc2nnc(C(=O)Nc3nnn[nH]3)cc21

conformer	shape	energy above the lowest (kcal/mol)
1	C1-C2-O3-C4 -154°; C2-O3-C4-Br5 -65°; N11-C12-C13-O14 179°; C12-C13-N15-C16 179°; C13-N15-C16-N17 -180°; hydrogen bond N20-H···O14 2.13 Å	0.00
2	C1-C2-O3-C4 -179°; C2-O3-C4-Br5 96°; N11-C12-C13-O14 178°; C12-C13-N15-C16 180°; C13-N15-C16-N17 180°; hydrogen bond N20-H···O14 2.15 Å	0.40
3	C1-C2-O3-C4 173°; C2-O3-C4-Br5 -114°; N11-C12-C13-O14 -180°; C12-C13-N15-C16 179°; C13-N15-C16-N17 179°; hydrogen bond N20-H···O14 2.14 Å	1.47
4	C1-C2-O3-C4 -27°; C2-O3-C4-Br5 -75°; N11-C12-C13-O14 -180°; C12-C13-N15-C16 -179°; C13-N15-C16-N17 179°; hydrogen bond N20-H···O14 2.14 Å	3.03

### C[C@]1(OCC2CCCC2)CNCC[C@H]1S(C)(=O)=O

conformer	shape	energy above the lowest (kcal/mol)
1	C1-C2-O3-C4 -72°; C2-O3-C4-C5 174°; O3-C4-C5-C6 -59°; C13-C14-S15-C16 -156°; C1 on C2 axial; O3 on C2 equatorial; S15 on C14 axial	0.00
2	C1-C2-O3-C4 37°; C2-O3-C4-C5 159°; O3-C4-C5-C6 178°; C13-C14-S15-C16 -70°; C1 on C2 equatorial; O3 on C2 axial; S15 on C14 equatorial	0.82
3	C1-C2-O3-C4 -75°; C2-O3-C4-C5 170°; O3-C4-C5-C6 -179°; C13-C14-S15-C16 -157°; C1 on C2 axial; O3 on C2 equatorial; S15 on C14 axial	1.36
4	C1-C2-O3-C4 46°; C2-O3-C4-C5 169°; O3-C4-C5-C6 175°; C13-C14-S15-C16 93°; C1 on C2 axial; O3 on C2 equatorial; S15 on C14 axial	2.11
5	C1-C2-O3-C4 49°; C2-O3-C4-C5 171°; O3-C4-C5-C6 63°; C13-C14-S15-C16 -46°; C1 on C2 axial; O3 on C2 equatorial; S15 on C14 axial	3.17